## Computed proton affinities (isolated molecules, 298.15 K, ±0.5 kcal/mol)

### COC(=O)c1cc(C=O)ccn1

ion formed: atom | proton affinity (kcal/mol)
COC(=O)c1cc(C=O)cc[nH+]1: N | 219.8
COC(=[OH+])c1cc(C=O)ccn1: O | 207.8
COC(=O)c1cc(C=[OH+])ccn1: O | 187.8

### N#Cc1cccc(F)c1

[NH+]#Cc1cccc(F)c1: N | 190.2

### C=CC(CF)OC(=O)Cc1ccccc1

C=CC(CF)OC(=[OH+])Cc1ccccc1: O | 206.8